Calculated isomers (isolated molecules, 298.15 K, ±1.2 kJ/mol):

**C11H22FNO2P2S**

isomer	relative enthalpy (kJ/mol)
COC(=O)C[P@@](C)[C@@H]1C[C@@H]([P@@](C)CF)CSCN1	0
COC(=O)C[P@@](C)[C@@H]1C[C@H]([P@](C)CF)CSCN1	3
COC(=O)C[P@@](C)[C@@H]1C[C@H]([P@@](C)CF)CSCN1	4
COC(=O)C[P@@](C)[C@@H]1C[C@@H]([P@](C)CF)CSCN1	5

**C14H23BrN4**

isomer	relative enthalpy (kJ/mol)
CC(C)(C)[C@@]1(Br)CCc2nncnc2[C@H](CN)CC1	0
CC(C)(C)[C@@]1(Br)CCc2nncnc2[C@@H](CN)CC1	5